**Geometry and vibrations of C[C@@H]1C=C1S(C)(=O)=O, C5H8O2S, computed (isolated molecules, Å, at the energy minimum)**

16
C[C@@H]1C=C1S(C)(=O)=O C5H8O2S
S -0.05 -0.24 1.66
H 0.32 1.62 2.99
C 0.62 1.36 1.98
O -1.48 -0.13 1.68
H 0.85 0.63 -1.83
C -1.14 -0.25 -2.09
C 0.89 -1.36 -0.84
C 0.21 -0.15 -1.43
H -1.04 -0.47 -3.15
C 0.41 -0.52 0.01
H -1.70 0.68 -1.98
H 1.33 -2.32 -1.03
O 0.62 -1.19 2.49
H 1.70 1.31 1.90
H -1.73 -1.04 -1.63
H 0.20 2.07 1.27

Vibrational wavenumbers, cm⁻¹: 45, 81, 118, 177, 200, 258, 326, 352, 397, 404, 514, 546, 585, 750, 794, 827, 914, 976, 981, 999, 1032, 1112, 1121, 1184, 1236, 1353, 1384, 1396, 1423, 1459, 1463, 1495, 1503, 1754, 3037, 3061, 3095, 3110, 3128, 3167, 3177, 3290
Zero-point energy: 3.361 eV
Entropy at 298.15 K (vibrations below 60 cm^-1 counted as 60): 394.9 J/(mol K)
Rotational constants (GHz): 3.168, 1.225, 1.144